Calculated positions (Å) and forces (eV/Å, ±0.009), distorted molecules. Atoms in the order of the SMILES, hydrogens last

CO/C(CC1CC1)=N\CCO:

Energy above the relaxed shape: 0.365 eV

C1: at (-0.156, 0.089, -2.736); force (0.579, 0.721, -0.841)
O2: at (-0.713, 0.393, -1.488); force (-0.311, -0.206, 0.427)
C3: at (0.099, 0.615, -0.429); force (-1.381, 0.867, 1.375)
C4: at (1.552, 0.434, -0.526); force (0.686, 0.153, 0.283)
C5: at (1.960, -0.989, -0.306); force (2.792, -0.971, -0.539)
C6: at (1.547, -1.775, 0.909); force (1.111, -0.610, -1.554)
C7: at (1.049, -2.144, -0.460); force (-0.852, -1.638, -0.750)
N8: at (-0.411, 0.973, 0.697); force (-0.183, -0.211, -0.844)
C9: at (-1.876, 1.092, 0.781); force (0.123, -0.002, 0.313)
C10: at (-2.234, 1.627, 2.161); force (0.398, 0.554, -1.359)
O11: at (-1.642, 0.861, 3.142); force (-0.437, -0.609, 1.290)
H12: at (0.387, 0.955, -3.127); force (-0.167, 0.066, -0.059)
H13: at (-0.973, -0.130, -3.413); force (-0.051, -0.135, 0.096)
H14: at (0.565, -0.712, -2.715); force (-0.022, -0.560, 0.186)
H15: at (1.926, 0.748, -1.486); force (0.098, 0.208, -0.409)
H16: at (2.020, 1.065, 0.235); force (-0.165, -0.075, -0.158)
H17: at (3.027, -1.199, -0.663); force (-1.598, 0.377, 0.597)
H18: at (2.241, -2.420, 1.411); force (0.241, -0.055, -0.041)
H19: at (0.866, -1.299, 1.500); force (-1.673, 1.087, 1.611)
H20: at (-0.015, -1.940, -0.685); force (0.719, -0.185, 0.238)
H21: at (1.424, -3.106, -0.908); force (-0.380, 1.312, 0.448)
H22: at (-2.339, 0.117, 0.688); force (-0.028, -0.330, -0.284)
H23: at (-2.301, 1.759, 0.031); force (0.132, -0.045, -0.250)
H24: at (-1.853, 2.654, 2.177); force (-0.299, 0.169, 0.304)
H25: at (-3.316, 1.601, 2.275); force (0.073, 0.120, 0.212)
H26: at (-0.734, 0.734, 2.896); force (0.593, -0.001, -0.289)

C=C=CC(C)=O:

Energy above the relaxed shape: 0.265 eV

C1: at (-1.499, 1.631, -0.698); force (-0.895, -3.917, 5.145)
C2: at (-1.137, 0.346, -0.491); force (-0.413, 2.255, -0.898)
C3: at (-0.742, -0.897, -0.347); force (-0.080, 0.003, 0.037)
C4: at (0.579, -1.270, 0.221); force (0.050, 0.029, 0.069)
C5: at (1.503, -0.165, 0.657); force (-0.003, 0.008, -0.037)
O6: at (0.882, -2.441, 0.317); force (-0.011, -0.021, -0.017)
H7: at (-2.051, 2.092, 0.167); force (0.619, -0.228, -1.199)
H8: at (-1.307, 2.135, -1.534); force (0.734, 1.870, -3.157)
H9: at (-1.378, -1.721, -0.645); force (-0.001, 0.015, 0.031)
H10: at (1.024, 0.446, 1.421); force (-0.008, 0.006, 0.004)
H11: at (1.729, 0.490, -0.185); force (-0.006, -0.011, 0.019)
H12: at (2.417, -0.599, 1.046); force (0.013, -0.009, 0.004)